Computed conformers (gas phase, atoms numbered as in the SMILES, hydrogens last, ±0.4 kJ/mol)

**NCO[SiH2]c1ccc(C(F)(F)F)cc1**

conformer: shape, energy above the lowest (kJ/mol)
- 1: H15-N1-C2-O3 -61°; N1-C2-O3-Si4 -179°; C2-O3-Si4-C5 -63°; O3-Si4-C5-C6 119°; C7-C8-C9-F10 22°, 0.00
- 2: H15-N1-C2-O3 -60°; N1-C2-O3-Si4 176°; C2-O3-Si4-C5 178°; O3-Si4-C5-C6 -22°; C7-C8-C9-F10 -103°, 1.77
- 3: H15-N1-C2-O3 -60°; N1-C2-O3-Si4 176°; C2-O3-Si4-C5 -173°; O3-Si4-C5-C6 32°; C7-C8-C9-F10 -28°, 1.89
- 4: H15-N1-C2-O3 -60°; N1-C2-O3-Si4 169°; C2-O3-Si4-C5 -171°; O3-Si4-C5-C6 -124°; C7-C8-C9-F10 -174°, 2.68
- 5: H15-N1-C2-O3 79°; N1-C2-O3-Si4 165°; C2-O3-Si4-C5 -58°; O3-Si4-C5-C6 133°; C7-C8-C9-F10 17°, 15.85

**NC[C@H]1C=C(c2ccc(N)cc2)C1**

- 1: H14-N1-C2-C3 58°; N1-C2-C3-C4 -170°; C4-C5-C6-C7 -175°; C8-C9-N10-H22 157°, 0.00
- 2: H14-N1-C2-C3 53°; N1-C2-C3-C4 -47°; C4-C5-C6-C7 1°; C8-C9-N10-H22 -157°, 0.85
- 3: H14-N1-C2-C3 177°; N1-C2-C3-C4 -52°; C4-C5-C6-C7 179°; C8-C9-N10-H22 -26°, 1.01
- 4: H14-N1-C2-C3 177°; N1-C2-C3-C4 -170°; C4-C5-C6-C7 0°; C8-C9-N10-H22 157°, 1.12
- 5: H14-N1-C2-C3 -54°; N1-C2-C3-C4 -38°; C4-C5-C6-C7 -179°; C8-C9-N10-H22 -26°, 7.29

**COC(=O)N(O)[C@]1(CCO)CCc2c(cccc2NO)C1**

- 1: C1-O2-C3-O4 4°; O2-C3-N5-O6 -171°; C3-N5-O6-H25 -7°; C3-N5-C7-C8 -63°; N5-C7-C8-C9 -172°; hydrogen bond O6-H···O4 1.86 Å, 0.00
- 2: C1-O2-C3-O4 -1°; O2-C3-N5-O6 173°; C3-N5-O6-H25 6°; C3-N5-C7-C8 -64°; N5-C7-C8-C9 -52°; hydrogen bond O6-H···O4 1.85 Å, 0.91
- 3: C1-O2-C3-O4 0°; O2-C3-N5-O6 24°; C3-N5-O6-H25 -100°; C3-N5-C7-C8 -56°; N5-C7-C8-C9 -56°, 3.20
- 4: C1-O2-C3-O4 0°; O2-C3-N5-O6 26°; C3-N5-O6-H25 -76°; C3-N5-C7-C8 -56°; N5-C7-C8-C9 -52°, 4.87
- 5: C1-O2-C3-O4 1°; O2-C3-N5-O6 -2°; C3-N5-O6-H25 -69°; C3-N5-C7-C8 -72°; N5-C7-C8-C9 -61°, 7.40